# Bond dissociation enthalpies (computed, isolated molecules, 298.15 K, ±2 kJ/mol)

## Cc1nc([N+](=O)[O-])cs1

bond	radicals formed	bond dissociation enthalpy (kJ/mol)
C-H	Cc1nc([N+](=O)[O-])[c]s1 + [H]	505
C-C	[CH3] + O=[N+]([O-])c1cs[c]n1	446
C-H	[CH2]c1nc([N+](=O)[O-])cs1 + [H]	376
C-N	Cc1n[c]cs1 + O=[N+][O-]	299

## Cc1nccs1

bond	radicals formed	bond dissociation enthalpy (kJ/mol)
C-H	Cc1nc[c]s1 + [H]	495
C-H	Cc1n[c]cs1 + [H]	479
C-C	[CH3] + [c]1nccs1	437
C-H	[CH2]c1nccs1 + [H]	373

## Clc1csc(-c2ccccc2)n1

bond	radicals formed	bond dissociation enthalpy (kJ/mol)
C-C	Clc1cs[c]n1 + [c]1ccccc1	505
C-H	Clc1[c]sc(-c2ccccc2)n1 + [H]	502
C-H	Clc1csc(-c2[c]cccc2)n1 + [H]	480
C-H	Clc1csc(-c2cc[c]cc2)n1 + [H]	473
C-H	Clc1csc(-c2c[c]ccc2)n1 + [H]	472
C-Cl	[Cl] + [c]1csc(-c2ccccc2)n1	406

## Clc1csc(Br)n1

bond	radicals formed	bond dissociation enthalpy (kJ/mol)
C-H	Clc1[c]sc(Br)n1 + [H]	502
C-Cl	[Cl] + Brc1n[c]cs1	404
C-Br	Clc1cs[c]n1 + [Br]	329

## Clc1csc(C2CC2)n1

bond	radicals formed	bond dissociation enthalpy (kJ/mol)
C-H	Clc1[c]sc(C2CC2)n1 + [H]	503
C-C	Clc1cs[c]n1 + [CH]1CC1	486
C-H	Clc1csc(C2[CH]C2)n1 + [H]	464
C-H	Clc1csc([C]2CC2)n1 + [H]	411
C-Cl	[Cl] + [c]1csc(C2CC2)n1	406

## Clc1nccs1

bond	radicals formed	bond dissociation enthalpy (kJ/mol)
C-H	Clc1nc[c]s1 + [H]	496
C-H	Clc1n[c]cs1 + [H]	481
C-Cl	[Cl] + [c]1nccs1	389

## FC(F)(F)c1csc(-c2ccccc2)n1

bond	radicals formed	bond dissociation enthalpy (kJ/mol)
C-C	FC(F)(F)c1cs[c]n1 + [c]1ccccc1	506
C-F	[F] + F[C](F)c1csc(-c2ccccc2)n1	504
C-H	FC(F)(F)c1[c]sc(-c2ccccc2)n1 + [H]	502
C-H	FC(F)(F)c1csc(-c2cc[c]cc2)n1 + [H]	473
C-H	FC(F)(F)c1csc(-c2c[c]ccc2)n1 + [H]	473
C-H	FC(F)(F)c1csc(-c2[c]cccc2)n1 + [H]	471
C-C	F[C](F)F + [c]1csc(-c2ccccc2)n1	465

## FC(F)(F)c1csc(C(F)(F)F)n1

bond	radicals formed	bond dissociation enthalpy (kJ/mol)
C-H	FC(F)(F)c1[c]sc(C(F)(F)F)n1 + [H]	504
C-F	[F] + F[C](F)c1csc(C(F)(F)F)n1	504
C-F	F[C](F)c1nc(C(F)(F)F)cs1 + [F]	488
C-C	F[C](F)F + FC(F)(F)c1n[c]cs1	462
C-C	FC(F)(F)c1cs[c]n1 + F[C](F)F	440